**Geometry, calculated (isolated molecules, Å, at the energy minimum)**

48
C14H24N6O2S2
H -0.5357 1.5270 -1.4569
C -1.8896 0.5220 -0.1331
C -6.3454 1.9224 0.6605
H 2.1378 0.3269 0.3466
H -2.4888 1.5821 1.7076
N -2.2338 2.6914 -1.1384
H 3.6047 -3.3106 -0.5414
C -1.2084 1.7804 -0.6377
H 3.3915 -1.8245 0.3599
C 3.7703 -0.0757 -1.7640
H 4.1929 -2.0202 -2.5736
H -0.9975 -1.5179 -0.1736
N 2.5200 -0.3841 2.6052
S -2.2314 -0.8602 1.8399
H 0.3309 0.4800 1.7142
O 0.6964 -1.5586 1.7422
C 3.2976 -2.2683 -0.6355
C 4.2176 -1.5244 -1.5983
C 1.8462 -2.1957 -1.1013
H 1.9879 1.0340 -2.3144
S 2.3322 -2.7452 3.4606
H -6.5280 2.3242 -0.3346
C 0.3413 -0.3033 0.9588
N 1.2572 0.0235 -0.0418
H -2.7925 3.0562 -0.3726
H 0.3791 -0.7595 -1.7375
O -4.2979 3.0566 1.1492
N 3.6095 -1.7636 3.9904
C -1.0471 -0.6360 0.4609
H 1.7585 -2.6938 -2.0720
H 5.2487 -1.5648 -1.2456
C 1.7600 -1.4513 2.4979
H 1.1921 -2.7253 -0.4083
H -4.6929 -0.0273 0.6504
H -1.7995 3.4872 -1.5855
N 3.5469 -0.6078 3.4605
H 3.8990 0.4528 -0.8143
N -4.2024 0.8100 0.9128
C 2.3148 -0.0027 -2.2216
C 1.3706 -0.7476 -1.2784
H -2.5116 0.1228 -0.9359
H 4.4052 0.4403 -2.4849
H -6.8630 2.5531 1.3777
H -6.7367 0.9089 0.7131
C -4.8669 1.9976 0.9358
C -2.7876 0.7243 1.1078
H -0.5878 2.2071 0.1593
H 2.2353 -0.4622 -3.2100

Structure: CC(=O)N[C@H]1S[C@H]([C@H](NC2CCCCC2)Oc2nnns2)[C@@H]1CN